**Conformers of C#C[C@]1(NO)[C@@H](/C(=N\c2cnsn2)NO)SC1(Cl)Cl, computed (gas phase, atoms numbered as in the SMILES, hydrogens last, machine-learned potential, ±0.004 eV)**

conformer,shape,relative energy (eV)
1,C2-C3-N4-O5 56°; C3-N4-O5-H22 114°; C3-C6-C7-N8 -93°; C7-N8-C9-C10 -149°; C6-C7-N14-O15 -172°; hydrogen bond N4-H···N13 2.19 Å; hydrogen bond O15-H···N8 1.92 Å,0.000
2,C2-C3-N4-O5 -46°; C3-N4-O5-H22 -122°; C3-C6-C7-N8 -88°; C7-N8-C9-C10 133°; C6-C7-N14-O15 -164°; hydrogen bond O15-H···N8 1.91 Å,0.057
3,C2-C3-N4-O5 -53°; C3-N4-O5-H22 52°; C3-C6-C7-N8 -106°; C7-N8-C9-C10 -161°; C6-C7-N14-O15 -172°; hydrogen bond O15-H···N8 1.92 Å,0.095
4,C2-C3-N4-O5 -51°; C3-N4-O5-H22 -114°; C3-C6-C7-N8 -116°; C7-N8-C9-C10 -158°; C6-C7-N14-O15 168°; hydrogen bond O15-H···N8 1.90 Å,0.126
5,C2-C3-N4-O5 -61°; C3-N4-O5-H22 -123°; C3-C6-C7-N8 95°; C7-N8-C9-C10 101°; C6-C7-N14-O15 170°; hydrogen bond O5-H···N13 2.03 Å; hydrogen bond O15-H···N8 1.93 Å,0.189